# Tautomers, calculated (isolated molecules, 298.15 K, from a machine-learned potential, ±0.4 kcal/mol)

tautomer A: tautomer B, ΔH (A to B) (kcal/mol), ΔG (A to B) (kcal/mol)
O=C1CCCN1Br: OC1=CCCN1Br, 22.0, 22.0
C#CCCC(O)(C#N)OC(C)=O: C#CCCC(O)(C#N)OC(=C)O, 27.4, 27.9